**Electron affinities of radicals, computed (gas phase, 298.15 K, machine-learned potential, ±1.8 kJ/mol)**

radical	anion	electron affinity (kJ/mol)
C=NC(=O)[CH][SiH3]	C=NC(=O)[CH-][SiH3]	250